Bonds broken and formed, calculated (isolated molecules, 298.15 K, bond dissociation enthalpies in kJ/mol, ±1.9 kJ/mol)

CN=NCC(N)=O + chloromethane (CCl) -> CN=NCC(=O)NC + hydrogen chloride (Cl)
Broken: N-H in CN=NCC(N)=O 481, C-Cl in chloromethane (CCl) 350
Formed: N-C in CN=NCC(=O)NC 409, H-Cl in hydrogen chloride (Cl) 431
ΔH = 831 - 840 = -9 kJ/mol

CN=NCCl + methane (C) -> CCN=NC + hydrogen chloride (Cl)
Broken: C-Cl in CN=NCCl 294, C-H in methane (C) 438
Formed: C-C in CCN=NC 328, Cl-H in hydrogen chloride (Cl) 431
ΔH = 732 - 759 = -27 kJ/mol